Geometry and vibrations (computed, isolated molecules, Å, at the energy minimum):

O=[N+]([O-])/C=C\[SiH3], C2H5NO2Si

Frequencies (harmonic, cm-1): 65, 152, 265, 308, 366, 556, 580, 664, 677, 714, 813, 838, 925, 950, 970, 985, 995, 1166, 1342, 1392, 1582, 1657, 2242, 2281, 2291, 3163, 3242
Zero-point energy: 44.6 kcal/mol
Entropy at 298.15 K (vibrations below 60 cm^-1 counted as 60): 339.0 J/(mol K)
Rotational constants (GHz): 7.131, 1.896, 1.525

11
O=[N+]([O-])/C=C\[SiH3]
O -1.7306 -2.1887 -0.8874
N -1.0263 -1.3540 -0.3422
O -0.7417 -1.3405 0.8513
C -0.4869 -0.2952 -1.1863
C 0.2934 0.6478 -0.6687
Si 0.8342 0.8134 1.1254
H -0.8063 -0.4074 -2.2096
H 0.6403 1.3863 -1.3829
H -0.3128 1.0526 2.0119
H 1.6893 2.0193 1.1365
H 1.6473 -0.3336 1.5519

O=[N+]([O-])/C=C/c1ccc([N+](=O)[O-])cc1, C8H6N2O4

Frequencies (harmonic, cm-1): 20, 51, 56, 85, 115, 164, 217, 236, 330, 341, 415, 441, 492, 520, 549, 642, 667, 678, 718, 754, 772, 846, 848, 859, 880, 884, 982, 992, 997, 1000, 1033, 1123, 1134, 1201, 1219, 1282, 1315, 1338, 1347, 1383, 1387, 1441, 1536, 1587, 1589, 1648, 1652, 1699, 3189, 3195, 3202, 3237, 3238, 3258
Zero-point energy: 86.9 kcal/mol
Entropy at 298.15 K (vibrations below 60 cm^-1 counted as 60): 459.8 J/(mol K)
Rotational constants (GHz): 2.873, 0.244, 0.225

20
O=[N+]([O-])/C=C/c1ccc([N+](=O)[O-])cc1
O -1.7124 -1.0675 -4.6250
N -0.7194 -1.1835 -3.9170
O 0.3337 -1.7004 -4.2579
C -0.8447 -0.6480 -2.5711
C 0.1872 -0.7029 -1.7308
C 0.1894 -0.1938 -0.3602
C -0.8730 0.5463 0.1744
C -0.8277 1.0053 1.4789
C 0.2920 0.7158 2.2470
N 0.3436 1.2028 3.6322
O 1.3271 0.9125 4.2956
O -0.6008 1.8673 4.0307
C 1.3624 -0.0094 1.7535
C 1.3030 -0.4587 0.4417
H -1.8247 -0.2404 -2.3924
H 1.0942 -1.1694 -2.0939
H -1.7375 0.7770 -0.4310
H -1.6337 1.5798 1.9067
H 2.2124 -0.2090 2.3860
H 2.1290 -1.0238 0.0328